Geometry, calculated (gas phase, Å, at the energy minimum)

47
C17H27N3
H -1.472 0.017 2.316
H -0.753 2.467 -1.813
C -0.713 1.437 0.046
H -0.102 -1.995 1.915
C -0.293 -5.165 -3.600
H 0.959 1.568 1.376
H -0.249 2.376 3.367
H 1.444 5.246 2.002
C -0.655 2.576 2.371
H -0.548 -4.915 -4.621
H 1.292 3.434 -1.825
C -0.414 -3.505 -0.364
C -0.129 1.462 1.463
H -1.101 3.507 -0.468
C 0.124 -1.073 1.375
C -0.331 4.037 2.035
C 0.356 -5.796 -1.113
C 1.009 3.191 -0.799
H -0.257 -2.091 -1.774
N -0.490 -4.223 -2.678
H -0.517 4.612 2.944
H -1.491 -3.506 -0.129
H 0.359 -7.170 -4.042
H 0.884 0.291 -0.860
C -0.488 -1.100 -0.016
C -0.392 0.124 2.160
H -1.740 2.464 2.463
H -1.032 4.429 1.298
C 1.104 4.307 1.563
H -1.802 1.331 0.147
C -0.166 -4.540 -1.423
H 2.300 4.765 -0.148
H 0.063 0.140 3.153
H 1.683 2.388 -0.491
H -1.583 -1.197 0.100
H 0.624 5.238 -0.303
H 0.631 -6.038 -0.094
H 1.211 -1.018 1.267
H 0.111 -3.794 0.546
N 0.043 -2.200 -0.811
H 1.777 3.536 1.950
C -0.448 2.698 -0.790
C 0.214 -6.417 -3.279
C -0.198 0.214 -0.719
H -0.648 0.201 -1.716
N 0.546 -6.744 -2.030
C 1.277 4.434 0.049

Structure: c1cnc(CN[C@H]2CC[C@@H]3CCCCCC[C@H]3C2)cn1

39
C11H15N9O4
O 2.017 -4.968 -0.917
C 0.550 0.382 0.105
N 0.160 -4.905 4.467
N 0.660 -1.691 0.309
H 2.073 -5.045 3.722
H 2.163 -3.584 1.194
O 1.758 2.866 0.600
H -1.678 -3.771 2.082
H -0.211 5.133 -3.056
H -0.895 3.186 -3.786
H 2.365 0.693 1.415
H -1.895 3.915 0.064
H -2.721 2.834 -1.650
H 2.804 -5.516 -0.874
H 0.427 -5.578 0.018
H -0.676 1.642 -0.987
C 1.049 -4.774 3.522
N 0.121 3.902 -0.591
H -2.602 5.631 -1.477
C 1.654 0.047 0.938
O -0.606 -3.415 -0.467
C 0.726 2.787 -0.038
H -0.951 6.195 -1.182
H 0.567 4.735 -0.240
N 0.077 1.608 -0.304
C 0.327 -3.051 0.194
C -1.547 5.367 -1.563
C -0.823 -4.117 2.637
C -1.629 3.697 -3.169
N 1.695 -1.264 1.049
N 1.352 -5.278 0.320
C 1.181 -4.012 1.018
C 0.487 -4.267 2.318
O -1.045 -4.484 3.905
N -1.751 3.050 -1.834
N -1.216 5.082 -2.954
H -2.597 3.653 -3.667
C -1.308 4.035 -0.849
N -0.064 -0.719 -0.277

Structure: O=C(Nc1cnn(C(=O)[C@H](NO)c2cnoc2)n1)N[C@H]1CNCN1